# Calculated reaction thermochemistry (isolated molecules, 298.15 K, ±0.4 to 0.8 kcal/mol)

reaction	type	heat of reaction (kcal/mol)
chloroethane (CCCl) + N=CO -> N=C(O)CCl + methane (C)	reverse of the exchange of groups with methane	-5.5
NC(O)CCl -> N=C(O)CCl + hydrogen ([H][H])	reverse of the hydrogenation of the C=N bond	15.7
N=C(O)CO + hydrogen chloride (Cl) -> N=C(O)CCl + water (O)	reverse of the exchange of chlorine for hydroxyl	-4.4
N=C(O)C(Cl)Cl + hydrogen chloride (Cl) -> N=C(O)CCl + chlorine (ClCl)	reverse of the chlorination of a saturated carbon	22.8
CS(=O)(=O)c1cc(Br)c(Cl)cn1 + hydrogen chloride (Cl) -> CS(=O)(=O)c1cc(Br)ccn1 + chlorine (ClCl)	reverse of the chlorination of the aromatic ring	26.2
CS(=O)(=O)c1cc(Br)cc([N+](=O)[O-])n1 + water (O) -> CS(=O)(=O)c1cc(Br)ccn1 + nitric acid (O[N+](=O)[O-])	reverse of the nitration of the aromatic ring with nitric acid	25.6
CS(=O)(=O)c1cc(Br)c([N+](=O)[O-])cn1 + water (O) -> CS(=O)(=O)c1cc(Br)ccn1 + nitric acid (O[N+](=O)[O-])	reverse of the nitration of the aromatic ring with nitric acid	20.0
O=S(=O)(CCl)c1cc(Br)ccn1 + hydrogen chloride (Cl) -> CS(=O)(=O)c1cc(Br)ccn1 + chlorine (ClCl)	reverse of the chlorination of a saturated carbon	23.1